# Computed tautomers (isolated molecules, 298.15 K, from a machine-learned potential, ±2 kJ/mol)

| tautomer A | tautomer B | ΔH (A to B) (kJ/mol) | ΔG (A to B) (kJ/mol) | B at equilibrium (%) |
| --- | --- | --- | --- | --- |
| COCNC(=O)c1cccc(S(C)(=O)=O)c1 | COCN=C(O)c1cccc(S(C)(=O)=O)c1 | 44.6 | 46.0 | <1 |
| Cc1ccc(O)nn1 | Cc1ccc(=O)[nH]n1 | -25.6 | -24.7 | >99 |
| CC(CC(=O)O)Cc1ccccc1 | CC(C=C(O)O)Cc1ccccc1 | 110.7 | 107.5 | <1 |
| CC1CCC(C(C)CC(=O)O)C1 | CC1CCC(C(C)C=C(O)O)C1 | 109.8 | 109.9 | <1 |
| C#Cc1cccc(C(=O)NCOC)c1 | C#Cc1cccc(C(O)=NCOC)c1 | 44.4 | 46.3 | <1 |
| O=C(C=C(O)CO)Cc1ccccc1 | O=CC(O)C=C(O)Cc1ccccc1 | 48.7 | 49.2 | <1 |
| O=C(C=C(O)CO)Cc1ccccc1 | O=C(CO)CC(=O)Cc1ccccc1 | -1.3 | -2.4 | 73 |
| O=C(C=C(O)CO)Cc1ccccc1 | O=CC(O)CC(=O)Cc1ccccc1 | 12.0 | 10.5 | 1 |
| O=C(C=C(O)CO)Cc1ccccc1 | O=CC(O)CC(O)=Cc1ccccc1 | 40.4 | 41.9 | <1 |
| Cc1ccc2ccccc2n1 | C=C1C=Cc2ccccc2N1 | 63.8 | 65.9 | <1 |
| CCC=C(NC(C)=O)C1CC1 | CCCC(=NC(C)=O)C1CC1 | 2.6 | 3.8 | 18 |
| CCC=C(NC(C)=O)C1CC1 | CCC=C(N=C(C)O)C1CC1 | 39.1 | 42.1 | <1 |
| CCC=C(NC(C)=O)C1CC1 | C=C(O)NC(=CCC)C1CC1 | 104.3 | 106.1 | <1 |
| CCC=C(NC(C)=O)C1CC1 | C=C(O)N=C(CCC)C1CC1 | 75.9 | 79.5 | <1 |